Computed reaction enthalpies from bond strengths (gas phase, 298.15 K, bond dissociation enthalpies in kJ/mol, ±2 kJ/mol)

C=CCCCCOP(=O)(O)O + [H][H] -> C=CCCCC + O=P(O)(O)O; broken C-O in C=CCCCCOP(=O)(O)O 394, H-H in [H][H] 435; formed C-H in C=CCCCC 424, O-H in O=P(O)(O)O 480; ΔH 829 - 904 = -75 kJ/mol

CC(C)(C)C=C=Cc1ccc(C#N)cc1 + Br -> CC(C)(C)C=C=CBr + N#Cc1ccccc1; broken C-C in CC(C)(C)C=C=Cc1ccc(C#N)cc1 408, Br-H in Br 365; formed C-Br in CC(C)(C)C=C=CBr 245, C-H in N#Cc1ccccc1 473; ΔH 773 - 718 = 55 kJ/mol